Computed conformers (gas phase, atoms numbered as in the SMILES, hydrogens last, from a machine-learned potential, ±0.4 kJ/mol)

CCc1nc(C(=O)O)cnc1/N=C(\c1nnc(Cl)s1)C(F)(F)F

conformer,shape,relative energy (kJ/mol)
1,C1-C2-C3-N4 -93°; N4-C5-C6-O7 -180°; C5-C6-O8-H29 0°; N10-C11-N12-C13 56°; N12-C13-C14-N15 43°; hydrogen bond O8-H···N4 2.02 Å,0.00
2,C1-C2-C3-N4 9°; N4-C5-C6-O7 -180°; C5-C6-O8-H29 0°; N10-C11-N12-C13 64°; N12-C13-C14-N15 40°; hydrogen bond O8-H···N4 2.01 Å,1.80
3,C1-C2-C3-N4 -5°; N4-C5-C6-O7 180°; C5-C6-O8-H29 0°; N10-C11-N12-C13 -65°; N12-C13-C14-N15 -40°; hydrogen bond O8-H···N4 2.01 Å,1.85
4,C1-C2-C3-N4 -96°; N4-C5-C6-O7 180°; C5-C6-O8-H29 0°; N10-C11-N12-C13 -57°; N12-C13-C14-N15 -43°; hydrogen bond O8-H···N4 2.02 Å,2.66

CS/C(=N/OC(C)(C)C)c1cc(N)nnn1

conformer,shape,relative energy (kJ/mol)
1,C1-S2-C3-N4 -3°; C3-N4-O5-C6 175°; N4-O5-C6-C7 180°; S2-C3-C10-C11 -167°; C11-C12-N13-H30 -168°,0.00
2,C1-S2-C3-N4 0°; C3-N4-O5-C6 163°; N4-O5-C6-C7 61°; S2-C3-C10-C11 -70°; C11-C12-N13-H30 -168°,7.64
3,C1-S2-C3-N4 0°; C3-N4-O5-C6 161°; N4-O5-C6-C7 61°; S2-C3-C10-C11 -67°; C11-C12-N13-H30 21°,7.81

CS/C(=N\OC(C)(C)C)c1cc(N)nnn1

conformer,shape,relative energy (kJ/mol)
1,C1-S2-C3-N4 -167°; C3-N4-O5-C6 -179°; N4-O5-C6-C7 -180°; S2-C3-C10-C11 -142°; C11-C12-N13-H30 167°,0.00
2,C1-S2-C3-N4 35°; C3-N4-O5-C6 177°; N4-O5-C6-C7 64°; S2-C3-C10-C11 164°; C11-C12-N13-H30 -167°,7.54
3,C1-S2-C3-N4 -45°; C3-N4-O5-C6 -177°; N4-O5-C6-C7 61°; S2-C3-C10-C11 -28°; C11-C12-N13-H30 23°,13.69
4,C1-S2-C3-N4 44°; C3-N4-O5-C6 176°; N4-O5-C6-C7 180°; S2-C3-C10-C11 28°; C11-C12-N13-H30 21°,13.99

Cn1c(F)cc(B(O)O)c1C(=O)O

conformer,shape,relative energy (kJ/mol)
1,C5-C6-B7-O8 1°; C6-B7-O8-H18 180°; C6-B7-O9-H19 0°; C6-C10-C11-O12 0°; C10-C11-O13-H20 180°; hydrogen bond O9-H···O12 1.75 Å,0.00
2,C5-C6-B7-O8 0°; C6-B7-O8-H18 -179°; C6-B7-O9-H19 -179°; C6-C10-C11-O12 -179°; C10-C11-O13-H20 0°; hydrogen bond O13-H···O9 1.71 Å,29.64
3,C5-C6-B7-O8 -7°; C6-B7-O8-H18 178°; C6-B7-O9-H19 0°; C6-C10-C11-O12 23°; C10-C11-O13-H20 12°; hydrogen bond O9-H···O12 1.76 Å,35.01
4,C5-C6-B7-O8 -138°; C6-B7-O8-H18 180°; C6-B7-O9-H19 -174°; C6-C10-C11-O12 -170°; C10-C11-O13-H20 -178°,42.73
5,C5-C6-B7-O8 -88°; C6-B7-O8-H18 -178°; C6-B7-O9-H19 178°; C6-C10-C11-O12 0°; C10-C11-O13-H20 -180°,47.48